**Enthalpies of isomers, computed (gas phase, 298.15 K)**

C7H6FN (±1.7 kJ/mol)

isomer,ΔH relative to the lowest isomer listed (kJ/mol)
N=Cc1ccc(F)cc1,0.0
CC#Cc1ccc(F)[nH]1,150.3

C3H4N4O (±0.8 kJ/mol)

isomer,ΔH relative to the lowest isomer listed (kJ/mol)
O/N=C\c1ncn[nH]1,0.0
O/N=C/c1ncn[nH]1,4.8